Tautomeric equilibria, computed (gas phase, 298.15 K, from a machine-learned potential, ±2 kJ/mol):

{"tautomer_a": "O=C1CCC(CO)CC1=CO", "tautomer_b": "O=CC1CC(CO)CCC1=O", "delta_h_a_to_b_kj_per_mol": 14.8, "delta_g_a_to_b_kj_per_mol": 16.4}
{"tautomer_a": "O=CC1=C(O)CCC(CO)C1", "tautomer_b": "O=CC1CC(CO)CCC1=O", "delta_h_a_to_b_kj_per_mol": 18.4, "delta_g_a_to_b_kj_per_mol": 19.7}
{"tautomer_a": "OC=C1CC(CO)CC=C1O", "tautomer_b": "O=CC1CC(CO)CCC1=O", "delta_h_a_to_b_kj_per_mol": -43.8, "delta_g_a_to_b_kj_per_mol": -41.1}
{"tautomer_a": "O=CC1CC(CO)CC=C1O", "tautomer_b": "O=CC1CC(CO)CCC1=O", "delta_h_a_to_b_kj_per_mol": -35.0, "delta_g_a_to_b_kj_per_mol": -31.0}
{"tautomer_a": "O=CC1=C(O)CCC(Cc2ccccc2)C1", "tautomer_b": "O=CC1CC(Cc2ccccc2)CCC1=O", "delta_h_a_to_b_kj_per_mol": 18.9, "delta_g_a_to_b_kj_per_mol": 14.8}
{"tautomer_a": "O=C1CCC(Cc2ccccc2)CC1=CO", "tautomer_b": "O=CC1CC(Cc2ccccc2)CCC1=O", "delta_h_a_to_b_kj_per_mol": 15.1, "delta_g_a_to_b_kj_per_mol": 11.3}
{"tautomer_a": "O=CC1CC(Cc2ccccc2)CC=C1O", "tautomer_b": "O=CC1CC(Cc2ccccc2)CCC1=O", "delta_h_a_to_b_kj_per_mol": -36.0, "delta_g_a_to_b_kj_per_mol": -37.5}
{"tautomer_a": "OC=C1CC(Cc2ccccc2)CC=C1O", "tautomer_b": "O=CC1CC(Cc2ccccc2)CCC1=O", "delta_h_a_to_b_kj_per_mol": -42.8, "delta_g_a_to_b_kj_per_mol": -45.7}
{"tautomer_a": "O=C1CCC(F)CC1=CO", "tautomer_b": "O=CC1CC(F)CCC1=O", "delta_h_a_to_b_kj_per_mol": 13.0, "delta_g_a_to_b_kj_per_mol": 9.2}
{"tautomer_a": "O=CC1CC(F)CC=C1O", "tautomer_b": "O=CC1CC(F)CCC1=O", "delta_h_a_to_b_kj_per_mol": -38.0, "delta_g_a_to_b_kj_per_mol": -39.8}
{"tautomer_a": "OC=C1CC(F)CC=C1O", "tautomer_b": "O=CC1CC(F)CCC1=O", "delta_h_a_to_b_kj_per_mol": -44.2, "delta_g_a_to_b_kj_per_mol": -46.9}
{"tautomer_a": "O=CC1=C(O)CCC(F)C1", "tautomer_b": "O=CC1CC(F)CCC1=O", "delta_h_a_to_b_kj_per_mol": 16.7, "delta_g_a_to_b_kj_per_mol": 12.5}
{"tautomer_a": "O=CC1CC(O)CC=C1O", "tautomer_b": "O=CC1CC(O)CCC1=O", "delta_h_a_to_b_kj_per_mol": -36.9, "delta_g_a_to_b_kj_per_mol": -37.0}
{"tautomer_a": "OC=C1CC(O)CC=C1O", "tautomer_b": "O=CC1CC(O)CCC1=O", "delta_h_a_to_b_kj_per_mol": -44.3, "delta_g_a_to_b_kj_per_mol": -45.1}
{"tautomer_a": "O=CC1=C(O)CCC(O)C1", "tautomer_b": "O=CC1CC(O)CCC1=O", "delta_h_a_to_b_kj_per_mol": 13.1, "delta_g_a_to_b_kj_per_mol": 11.2}
{"tautomer_a": "O=C1CCC(O)CC1=CO", "tautomer_b": "O=CC1CC(O)CCC1=O", "delta_h_a_to_b_kj_per_mol": 9.8, "delta_g_a_to_b_kj_per_mol": 8.1}
{"tautomer_a": "OC=C1CC(S)CC=C1O", "tautomer_b": "O=CC1CC(S)CCC1=O", "delta_h_a_to_b_kj_per_mol": -39.5, "delta_g_a_to_b_kj_per_mol": -42.0}
{"tautomer_a": "O=CC1=C(O)CCC(S)C1", "tautomer_b": "O=CC1CC(S)CCC1=O", "delta_h_a_to_b_kj_per_mol": 18.7, "delta_g_a_to_b_kj_per_mol": 15.1}
{"tautomer_a": "O=CC1CC(S)CC=C1O", "tautomer_b": "O=CC1CC(S)CCC1=O", "delta_h_a_to_b_kj_per_mol": -33.1, "delta_g_a_to_b_kj_per_mol": -37.0}
{"tautomer_a": "O=C1CCC(S)CC1=CO", "tautomer_b": "O=CC1CC(S)CCC1=O", "delta_h_a_to_b_kj_per_mol": 15.8, "delta_g_a_to_b_kj_per_mol": 11.4}
{"tautomer_a": "O=CC1=C(O)CCC(c2ccccc2)C1", "tautomer_b": "O=CC1CC(c2ccccc2)CCC1=O", "delta_h_a_to_b_kj_per_mol": 19.8, "delta_g_a_to_b_kj_per_mol": 16.2}
{"tautomer_a": "OC=C1CC(c2ccccc2)CC=C1O", "tautomer_b": "O=CC1CC(c2ccccc2)CCC1=O", "delta_h_a_to_b_kj_per_mol": -41.3, "delta_g_a_to_b_kj_per_mol": -43.5}
{"tautomer_a": "O=C1CCC(c2ccccc2)CC1=CO", "tautomer_b": "O=CC1CC(c2ccccc2)CCC1=O", "delta_h_a_to_b_kj_per_mol": 15.9, "delta_g_a_to_b_kj_per_mol": 12.6}
{"tautomer_a": "O=CC1CC(c2ccccc2)CC=C1O", "tautomer_b": "O=CC1CC(c2ccccc2)CCC1=O", "delta_h_a_to_b_kj_per_mol": -34.0, "delta_g_a_to_b_kj_per_mol": -34.4}
{"tautomer_a": "O=CC1CCC(O)=C(Br)C1", "tautomer_b": "O=CC1CCC(=O)C(Br)C1", "delta_h_a_to_b_kj_per_mol": -24.4, "delta_g_a_to_b_kj_per_mol": -25.2}
{"tautomer_a": "OC=C1CCC(O)=C(Br)C1", "tautomer_b": "O=CC1CCC(=O)C(Br)C1", "delta_h_a_to_b_kj_per_mol": -56.5, "delta_g_a_to_b_kj_per_mol": -56.7}
{"tautomer_a": "O=CC1CC=C(O)C(Br)C1", "tautomer_b": "O=CC1CCC(=O)C(Br)C1", "delta_h_a_to_b_kj_per_mol": -33.0, "delta_g_a_to_b_kj_per_mol": -32.3}
{"tautomer_a": "O=C1CCC(=CO)CC1Br", "tautomer_b": "O=CC1CCC(=O)C(Br)C1", "delta_h_a_to_b_kj_per_mol": -30.9, "delta_g_a_to_b_kj_per_mol": -30.2}
{"tautomer_a": "O=C(O)C1CC(=CO)CC=C1O", "tautomer_b": "O=CC1CCC(=O)C(C(=O)O)C1", "delta_h_a_to_b_kj_per_mol": -66.8, "delta_g_a_to_b_kj_per_mol": -65.6}
{"tautomer_a": "O=CC1CC=C(O)C(=C(O)O)C1", "tautomer_b": "O=CC1CCC(=O)C(C(=O)O)C1", "delta_h_a_to_b_kj_per_mol": -102.4, "delta_g_a_to_b_kj_per_mol": -101.0}
{"tautomer_a": "OC=C1CCC(O)=C(C(F)(F)F)C1", "tautomer_b": "O=CC1CCC(=O)C(C(F)(F)F)C1", "delta_h_a_to_b_kj_per_mol": -58.7, "delta_g_a_to_b_kj_per_mol": -58.0}
{"tautomer_a": "O=CC1CCC(O)=C(C(F)(F)F)C1", "tautomer_b": "O=CC1CCC(=O)C(C(F)(F)F)C1", "delta_h_a_to_b_kj_per_mol": -25.8, "delta_g_a_to_b_kj_per_mol": -25.8}
{"tautomer_a": "OC=C1CC=C(O)C(C(F)(F)F)C1", "tautomer_b": "O=CC1CCC(=O)C(C(F)(F)F)C1", "delta_h_a_to_b_kj_per_mol": -66.1, "delta_g_a_to_b_kj_per_mol": -64.9}
{"tautomer_a": "O=C1CCC(=CO)CC1C(F)(F)F", "tautomer_b": "O=CC1CCC(=O)C(C(F)(F)F)C1", "delta_h_a_to_b_kj_per_mol": -29.9, "delta_g_a_to_b_kj_per_mol": -28.1}
{"tautomer_a": "OC=C1CCC(O)=C(C2CC2)C1", "tautomer_b": "O=CC1CCC(=O)C(C2CC2)C1", "delta_h_a_to_b_kj_per_mol": -62.3, "delta_g_a_to_b_kj_per_mol": -63.0}
{"tautomer_a": "O=C1CCC(=CO)CC1C1CC1", "tautomer_b": "O=CC1CCC(=O)C(C2CC2)C1", "delta_h_a_to_b_kj_per_mol": -30.7, "delta_g_a_to_b_kj_per_mol": -30.5}
{"tautomer_a": "O=CC1CC=C(O)C(C2CC2)C1", "tautomer_b": "O=CC1CCC(=O)C(C2CC2)C1", "delta_h_a_to_b_kj_per_mol": -36.3, "delta_g_a_to_b_kj_per_mol": -38.0}
{"tautomer_a": "OC=C1CC=C(O)C(C2CC2)C1", "tautomer_b": "O=CC1CCC(=O)C(C2CC2)C1", "delta_h_a_to_b_kj_per_mol": -70.1, "delta_g_a_to_b_kj_per_mol": -70.7}
{"tautomer_a": "O=C1CCC(=CO)CC1=CO", "tautomer_b": "O=CC1CCC(=O)C(C=O)C1", "delta_h_a_to_b_kj_per_mol": -17.7, "delta_g_a_to_b_kj_per_mol": -22.1}
{"tautomer_a": "O=CC1CC=C(O)C(C=O)C1", "tautomer_b": "O=CC1CCC(=O)C(C=O)C1", "delta_h_a_to_b_kj_per_mol": -31.8, "delta_g_a_to_b_kj_per_mol": -34.2}
{"tautomer_a": "O=CC1=C(O)CCC(C=O)C1", "tautomer_b": "O=CC1CCC(=O)C(C=O)C1", "delta_h_a_to_b_kj_per_mol": 19.6, "delta_g_a_to_b_kj_per_mol": 14.5}
{"tautomer_a": "O=CC1CC(=CO)CC=C1O", "tautomer_b": "O=CC1CCC(=O)C(C=O)C1", "delta_h_a_to_b_kj_per_mol": -55.1, "delta_g_a_to_b_kj_per_mol": -60.6}
{"tautomer_a": "OC=C1CC=C(O)C(O)C1", "tautomer_b": "O=CC1CCC(=O)C(O)C1", "delta_h_a_to_b_kj_per_mol": -79.5, "delta_g_a_to_b_kj_per_mol": -77.8}
{"tautomer_a": "O=CC1C=C(O)C(O)CC1", "tautomer_b": "O=CC1CCC(=O)C(O)C1", "delta_h_a_to_b_kj_per_mol": -45.2, "delta_g_a_to_b_kj_per_mol": -44.7}
{"tautomer_a": "OC=C1C=C(O)C(O)CC1", "tautomer_b": "O=CC1CCC(=O)C(O)C1", "delta_h_a_to_b_kj_per_mol": -59.5, "delta_g_a_to_b_kj_per_mol": -58.9}